**Proton affinities (computed, gas phase, 298.15 K, machine-learned potential, ±1.9 kJ/mol)**

**CC(C)(C)N1CC(O)C1**

ion formed: atom | proton affinity (kJ/mol)
- CC(C)(C)[NH+]1CC(O)C1: N | 979.5

**COC(C)(O)CF**

- C[OH+]C(C)(O)CF: O | 818.5